**Computed electron affinities of radicals (isolated molecules, 298.15 K, machine-learned potential, ±0.5 kcal/mol)**

radical               anion                  electron affinity (kcal/mol)
C=CCN(C)C(=O)[CH]F    C=CCN(C)C(=O)[CH-]F    36.3
[CH2]C(=O)N(C)CC=C    C=CCN(C)C([CH2-])=O    37.8
CC#C[CH]C(=O)N(C)C    CC#C[CH-]C(=O)N(C)C    38.2
[CH2]C(=O)N(C)CC#CC   [CH2-]C(=O)N(C)CC#CC   38.3
CC(=O)N(C)[CH]C#N     CC(=O)N(C)[CH-]C#N     40.1
[CH2]C(=O)N(C)CC(F)F  [CH2-]C(=O)N(C)CC(F)F  43.9
[CH2]C(=O)N(C)CC#N    [CH2-]C(=O)N(C)CC#N    48.1